Computed conformers (isolated molecules, atoms numbered as in the SMILES, hydrogens last, machine-learned potential, ±0.4 kJ/mol)

**COCCC(=O)CCCO**

conformer: shape | relative energy (kJ/mol)
1: C1-O2-C3-C4 166°; O2-C3-C4-C5 -70°; C3-C4-C5-O6 -89°; C4-C5-C7-C8 -159°; C5-C7-C8-C9 77°; hydrogen bond O10-H···O6 2.22 Å | 0.00
2: C1-O2-C3-C4 176°; O2-C3-C4-C5 -62°; C3-C4-C5-O6 -69°; C4-C5-C7-C8 179°; C5-C7-C8-C9 65°; hydrogen bond O10-H···O6 1.89 Å | 1.00
3: C1-O2-C3-C4 179°; O2-C3-C4-C5 179°; C3-C4-C5-O6 2°; C4-C5-C7-C8 -173°; C5-C7-C8-C9 82°; hydrogen bond O10-H···O6 2.18 Å | 1.68
4: C1-O2-C3-C4 179°; O2-C3-C4-C5 180°; C3-C4-C5-O6 5°; C4-C5-C7-C8 -169°; C5-C7-C8-C9 69° | 4.94
5: C1-O2-C3-C4 -180°; O2-C3-C4-C5 179°; C3-C4-C5-O6 5°; C4-C5-C7-C8 -171°; C5-C7-C8-C9 74° | 8.73

**CSC1(C[C@H]2CC[C@H]2/C=N\OC(N)=O)CCCC1**

1: C1-S2-C3-C4 76°; S2-C3-C4-C5 62°; C3-C4-C5-C6 170°; C7-C8-C9-N10 -126°; C9-N10-O11-C12 -171° | 0.00
2: C1-S2-C3-C4 -173°; S2-C3-C4-C5 -54°; C3-C4-C5-C6 90°; C7-C8-C9-N10 -170°; C9-N10-O11-C12 -178° | 3.15
3: C1-S2-C3-C4 -72°; S2-C3-C4-C5 178°; C3-C4-C5-C6 78°; C7-C8-C9-N10 -175°; C9-N10-O11-C12 -171° | 3.66
4: C1-S2-C3-C4 68°; S2-C3-C4-C5 -180°; C3-C4-C5-C6 168°; C7-C8-C9-N10 -138°; C9-N10-O11-C12 -173° | 4.90
5: C1-S2-C3-C4 -173°; S2-C3-C4-C5 -171°; C3-C4-C5-C6 84°; C7-C8-C9-N10 -168°; C9-N10-O11-C12 180° | 7.72

**C=C/C=C(/C(=O)c1ccc(C#N)cc1)C1CCC1**

1: C1-C2-C3-C4 -179°; C3-C4-C5-O6 -147°; C4-C5-C7-C8 -147°; C3-C4-C15-C16 -141° | 0.00
2: C1-C2-C3-C4 -179°; C3-C4-C5-O6 -144°; C4-C5-C7-C8 34°; C3-C4-C15-C16 -147° | 0.24
3: C1-C2-C3-C4 -180°; C3-C4-C5-O6 -42°; C4-C5-C7-C8 -28°; C3-C4-C15-C16 51° | 5.59

**C=C/C=C(\C(=O)c1ccc(C#N)cc1)C1CCC1**

1: C1-C2-C3-C4 -179°; C3-C4-C5-O6 -125°; C4-C5-C7-C8 14°; C3-C4-C15-C16 -13° | 0.00
2: C1-C2-C3-C4 178°; C3-C4-C5-O6 119°; C4-C5-C7-C8 -9°; C3-C4-C15-C16 -5° | 2.87
3: C1-C2-C3-C4 -178°; C3-C4-C5-O6 -101°; C4-C5-C7-C8 176°; C3-C4-C15-C16 12° | 3.32
4: C1-C2-C3-C4 -178°; C3-C4-C5-O6 -50°; C4-C5-C7-C8 151°; C3-C4-C15-C16 22° | 3.64

**CCCC(=O)C(N)=O**

1: C1-C2-C3-C4 -180°; C2-C3-C4-O5 0°; C3-C4-C6-N7 -179°; C4-C6-N7-H16 -180° | 0.00
2: C1-C2-C3-C4 72°; C2-C3-C4-O5 7°; C3-C4-C6-N7 -180°; C4-C6-N7-H16 179° | 0.53
3: C1-C2-C3-C4 -179°; C2-C3-C4-O5 -99°; C3-C4-C6-N7 -175°; C4-C6-N7-H16 -2° | 1.69
4: C1-C2-C3-C4 -65°; C2-C3-C4-O5 103°; C3-C4-C6-N7 175°; C4-C6-N7-H16 3° | 2.62

**C=C/C=N/[S@](C)=O**

1: C1-C2-C3-N4 179°; C3-N4-S5-C6 122° | 0.00
2: C1-C2-C3-N4 -7°; C3-N4-S5-C6 121° | 11.02
3: C1-C2-C3-N4 5°; C3-N4-S5-C6 -128° | 33.67